Conformers (computed, isolated molecules, atoms numbered as in the SMILES, hydrogens last, ±0.004 eV)

CCCOc1cc[nH]c1C(=O)O

conformer: shape | relative energy (eV)
- 1: C1-C2-C3-O4 64°; C2-C3-O4-C5 179°; C3-O4-C5-C6 1°; N8-C9-C10-O11 1°; C9-C10-O12-H23 0° | 0.000
- 2: C1-C2-C3-O4 180°; C2-C3-O4-C5 -180°; C3-O4-C5-C6 0°; N8-C9-C10-O11 0°; C9-C10-O12-H23 0° | 0.005
- 3: C1-C2-C3-O4 -58°; C2-C3-O4-C5 -68°; C3-O4-C5-C6 -29°; N8-C9-C10-O11 0°; C9-C10-O12-H23 1° | 0.016
- 4: C1-C2-C3-O4 180°; C2-C3-O4-C5 -77°; C3-O4-C5-C6 -6°; N8-C9-C10-O11 0°; C9-C10-O12-H23 0° | 0.034

CCC[C@H](Cl)c1cccs1

- 1: C1-C2-C3-C4 179°; C2-C3-C4-Cl5 -175°; C3-C4-C6-C7 -125° | 0.000
- 2: C1-C2-C3-C4 61°; C2-C3-C4-Cl5 -177°; C3-C4-C6-C7 -125° | 0.014
- 3: C1-C2-C3-C4 -177°; C2-C3-C4-Cl5 -65°; C3-C4-C6-C7 -125° | 0.017
- 4: C1-C2-C3-C4 -57°; C2-C3-C4-Cl5 -59°; C3-C4-C6-C7 -128° | 0.022
- 5: C1-C2-C3-C4 179°; C2-C3-C4-Cl5 -174°; C3-C4-C6-C7 58° | 0.035

C[S@](=O)C[C@H](N)CN

- 1: C1-S2-C4-C5 171°; S2-C4-C5-N6 -80°; C4-C5-N6-H15 54°; C4-C5-C7-N8 -65°; C5-C7-N8-H19 -73°; hydrogen bond N6-H···O3 2.17 Å | 0.000
- 2: C1-S2-C4-C5 167°; S2-C4-C5-N6 -82°; C4-C5-N6-H15 64°; C4-C5-C7-N8 -178°; C5-C7-N8-H19 -164°; hydrogen bond N6-H···O3 2.23 Å | 0.026
- 3: C1-S2-C4-C5 -168°; S2-C4-C5-N6 64°; C4-C5-N6-H15 -88°; C4-C5-C7-N8 77°; C5-C7-N8-H19 -87°; hydrogen bond N8-H···O3 2.06 Å | 0.033
- 4: C1-S2-C4-C5 172°; S2-C4-C5-N6 -74°; C4-C5-N6-H15 -66°; C4-C5-C7-N8 -62°; C5-C7-N8-H19 169°; hydrogen bond N6-H···O3 2.21 Å | 0.044
- 5: C1-S2-C4-C5 -172°; S2-C4-C5-N6 66°; C4-C5-N6-H15 -62°; C4-C5-C7-N8 -48°; C5-C7-N8-H19 -156°; hydrogen bond N8-H···O3 2.20 Å | 0.045